Computed geometry and vibrations (isolated molecules, Å, at the energy minimum)

NC(=O)OB(O)c1ccncc1, C6H7BN2O3

19
NC(=O)OB(O)c1ccncc1
H -0.6704 1.7213 0.5434
C 1.1273 -0.4215 3.1002
N 0.6551 0.7682 3.4841
N -1.3902 0.7490 -3.4515
H 1.6323 -0.9985 3.8640
C -0.1517 1.0813 1.2435
C -0.7276 -0.2208 -2.7973
H -1.6529 1.5912 -2.9804
B 0.1707 -0.7061 -0.6095
H 1.3987 -1.8939 1.5610
O 0.6475 -1.9114 -0.9483
H 0.4507 -2.0930 -1.8823
H -1.6227 0.6024 -4.4136
O -0.3796 -1.2712 -3.2972
C 0.9962 -0.9225 1.8113
C 0.3393 -0.1617 0.8425
C 0.0282 1.4968 2.5570
O -0.5027 0.1330 -1.5116
H -0.3481 2.4575 2.8846

Harmonic vibrations (cm^-1): 38, 63, 92, 96, 130, 171, 256, 273, 375, 378, 439, 465, 567, 576, 657, 677, 686, 762, 784, 790, 833, 838, 907, 922, 991, 1006, 1008, 1084, 1097, 1102, 1120, 1168, 1241, 1244, 1334, 1354, 1411, 1429, 1447, 1532, 1590, 1623, 1650, 1789, 3171, 3174, 3198, 3203, 3634, 3640, 3780
Zero-point energy: 88.3 kcal/mol
Entropy at 298.15 K (vibrations below 60 cm^-1 counted as 60): 437.2 J/(mol K)
Rotational constants (GHz): 2.528, 0.483, 0.405

N/C=C\COO, C3H7NO2

13
N/C=C\COO
N -1.4490 -0.0574 0.7947
H -1.6234 0.5820 0.0344
H -1.0011 -1.2536 -0.8068
H -2.1373 0.0333 1.5214
C -0.1277 -0.0301 1.2698
O -0.4661 -1.1823 -1.6174
H 1.2823 1.4689 -1.1411
O -0.1910 0.2387 -1.6206
C 0.9741 0.1559 0.5361
H 1.9241 0.0865 1.0475
C 1.0380 0.4234 -0.9362
H 1.8042 -0.2003 -1.4019
H -0.0271 -0.2650 2.3200

Harmonic vibrations (cm^-1): 122, 198, 270, 344, 410, 459, 472, 553, 706, 764, 801, 849, 898, 956, 1014, 1045, 1110, 1198, 1287, 1318, 1395, 1441, 1470, 1475, 1647, 1731, 3029, 3073, 3182, 3202, 3553, 3602, 3668
Zero-point energy: 67.5 kcal/mol
Entropy at 298.15 K (vibrations below 60 cm^-1 counted as 60): 328.1 J/(mol K)
Rotational constants (GHz): 5.115, 3.287, 2.369

CN(/C=C/Cc1ccccc1)CB(O)O, C11H16BNO2

31
CN(/C=C/Cc1ccccc1)CB(O)O
O -1.8403 1.3694 3.2024
H 2.0912 -1.1147 3.2538
C -0.4890 -0.2892 0.4711
C -1.4374 -0.9113 -2.9311
H -0.7173 -2.3187 -0.1223
H 2.8185 0.1729 2.2740
C -1.0201 -1.3285 -0.4717
C 1.2825 -0.9329 -3.4734
H 2.3439 -0.9419 -3.6788
C -0.9867 -0.7113 -4.2335
H 1.0958 2.2598 2.9786
H -2.1125 -1.3148 -0.4713
H -1.3846 0.5686 3.4829
H -1.6991 -0.5461 -5.0296
H 0.7274 -0.5665 -5.5177
H 0.4872 -1.6386 1.7472
C 0.3748 -0.7222 -4.5081
H -0.7238 0.7417 0.2343
H -2.4995 -0.9020 -2.7220
C 0.2423 -0.6001 1.5500
C -0.5383 -1.1208 -1.8889
B -1.0006 2.1173 2.4389
C 0.8279 -1.1260 -2.1755
C 2.0427 -0.0537 3.0151
H 2.2498 0.5135 3.9201
H 1.5360 -1.2742 -1.3699
N 0.7109 0.2757 2.5318
C 0.5127 1.6932 2.2479
H 0.9028 1.9713 1.2599
H -2.3569 3.4529 2.1046
O -1.4404 3.2770 1.8815

Harmonic vibrations (cm^-1): 16, 26, 46, 57, 71, 126, 182, 186, 204, 250, 279, 301, 339, 367, 374, 410, 452, 462, 483, 541, 571, 602, 614, 630, 663, 710, 760, 796, 800, 839, 858, 889, 907, 925, 942, 970, 987, 1003, 1019, 1028, 1050, 1060, 1091, 1102, 1103, 1150, 1166, 1171, 1196, 1197, 1226, 1259, 1268, 1308, 1327, 1340, 1357, 1366, 1384, 1411, 1454, 1463, 1476, 1480, 1490, 1497, 1521, 1532, 1633, 1653, 1708, 2983, 2987, 3024, 3060, 3066, 3086, 3129, 3149, 3168, 3169, 3170, 3184, 3193, 3206, 3793, 3857
Zero-point energy: 163.5 kcal/mol
Entropy at 298.15 K (vibrations below 60 cm^-1 counted as 60): 516.7 J/(mol K)
Rotational constants (GHz): 1.009, 0.270, 0.243

[SiH3]c1cccc(CCl)c1, C7H9ClSi

18
[SiH3]c1cccc(CCl)c1
C -0.3707 -1.4935 -2.2241
Si 2.0772 0.9234 1.8618
H 3.2823 0.7506 1.0276
C 0.6424 -0.2862 -0.2788
H 2.1715 0.0166 3.0231
H -1.1308 -1.2796 -2.9688
H 2.0056 2.3109 2.3601
H -0.7771 1.7382 2.0341
Cl -0.6006 -3.2148 -1.7568
C -1.7166 -0.0537 -0.6765
C -1.8170 0.7813 0.4295
C -0.4846 -0.5918 -1.0391
H -2.7739 1.2028 0.7029
H 1.5974 -0.7070 -0.5734
H -2.5959 -0.2885 -1.2619
C 0.5640 0.5474 0.8401
H 0.6125 -1.4350 -2.6801
C -0.6857 1.0788 1.1802

Harmonic vibrations (cm^-1): 8, 24, 99, 151, 166, 268, 338, 388, 418, 486, 574, 662, 669, 697, 721, 735, 817, 884, 921, 930, 940, 946, 957, 972, 1000, 1016, 1107, 1142, 1172, 1199, 1250, 1297, 1308, 1350, 1448, 1496, 1517, 1626, 1643, 2250, 2252, 2258, 3098, 3155, 3161, 3168, 3179, 3201
Zero-point energy: 84.4 kcal/mol
Entropy at 298.15 K (vibrations below 60 cm^-1 counted as 60): 411.0 J/(mol K)
Rotational constants (GHz): 2.072, 0.622, 0.512

C#CC/C=N/C[S@](C)=O, C6H9NOS

18
C#CC/C=N/C[S@](C)=O
H -2.4182 0.3156 -0.5250
S -1.4844 1.7601 1.1221
N -0.2737 -0.5473 0.5081
C -0.6257 0.2310 1.6595
C 3.7054 -1.7991 -1.1796
C -2.8314 0.9621 0.2437
H 4.6920 -2.1829 -1.1036
H -1.3017 -0.3088 2.3206
H 0.2338 0.6038 2.2244
C 2.5837 -1.3710 -1.2773
C 1.2230 -0.8419 -1.3581
C 0.8039 -0.1971 -0.0699
H 0.5144 -1.6318 -1.6011
H 1.1774 -0.0897 -2.1492
H -3.4329 0.3953 0.9526
O -0.6066 2.3692 0.0931
H -3.4234 1.7600 -0.1963
H 1.4644 0.5723 0.3359

Harmonic vibrations (cm^-1): 38, 74, 84, 100, 196, 223, 268, 292, 323, 337, 352, 418, 543, 566, 644, 646, 661, 696, 847, 906, 954, 960, 988, 1002, 1082, 1105, 1113, 1214, 1240, 1269, 1313, 1332, 1406, 1455, 1465, 1467, 1481, 1705, 2180, 3024, 3045, 3051, 3068, 3113, 3114, 3154, 3172, 3465
Zero-point energy: 87.4 kcal/mol
Entropy at 298.15 K (vibrations below 60 cm^-1 counted as 60): 426.2 J/(mol K)
Rotational constants (GHz): 3.688, 0.592, 0.583

C#CC/C=N\C[S@](C)=O, C6H9NOS

18
C#CC/C=N\C[S@](C)=O
H -0.4319 4.9162 -1.6715
C 0.1482 2.7814 -1.1798
H -0.0012 1.7432 1.2798
C -0.1432 1.0184 0.4811
H 1.5799 1.3164 -0.7031
H -1.1372 -0.6826 -1.2315
C 0.3175 -2.6610 1.4932
C 0.5001 1.4059 -0.8300
H 0.2381 0.7276 -1.6371
C -1.0467 -1.0318 -0.2006
H -0.6099 -3.1973 1.6875
H 1.1702 -3.3156 1.6517
O 1.5824 -1.3505 -0.4100
C -0.1648 3.9168 -1.4340
S 0.3698 -2.1880 -0.2371
N -0.8380 -0.0059 0.7807
H 0.3918 -1.7686 2.1078
H -1.9251 -1.6245 0.0530

Harmonic vibrations (cm^-1): 30, 74, 82, 126, 196, 217, 236, 312, 317, 366, 389, 495, 521, 585, 646, 659, 661, 699, 834, 902, 957, 962, 983, 999, 1016, 1083, 1110, 1217, 1234, 1267, 1310, 1333, 1422, 1447, 1455, 1468, 1495, 1704, 2177, 3040, 3051, 3070, 3106, 3114, 3134, 3155, 3173, 3463
Zero-point energy: 87.6 kcal/mol
Entropy at 298.15 K (vibrations below 60 cm^-1 counted as 60): 422.5 J/(mol K)
Rotational constants (GHz): 3.600, 0.687, 0.640